## Reaction enthalpies from bond strengths (calculated, isolated molecules, 298.15 K, bond dissociation enthalpies in kcal/mol, machine-learned potential, ±0.5 kcal/mol)

OCC1CNCCO1 + CCl -> CC(O)C1CNCCO1 + Cl: ΔH -11.1 kcal/mol
  broken: C-H in OCC1CNCCO1 95.1, C-Cl in CCl 83.6
  formed: C-C in CC(O)C1CNCCO1 86.8, H-Cl in Cl 103.0